Calculated bond strengths (isolated molecules, 298.15 K, some bonds left out, from a machine-learned potential, ±0.5 kcal/mol)

OCc1nc(C(F)(F)F)cs1:

bond,radicals formed,bond dissociation enthalpy (kcal/mol)
C-H,OCc1nc(C(F)(F)F)[c]s1 + [H] (hydrogen atom),120.1
C-F,OCc1nc([C](F)F)cs1 + [F] (fluorine atom),120.1
C-C,OCc1n[c]cs1 + F[C](F)F,111.1
O-H,[O]Cc1nc(C(F)(F)F)cs1 + [H] (hydrogen atom),105.6
C-C,[CH2]O + FC(F)(F)c1cs[c]n1,101.2
C-O,[OH] (hydroxyl radical) + [CH2]c1nc(C(F)(F)F)cs1,81.0
C-H,O[CH]c1nc(C(F)(F)F)cs1 + [H] (hydrogen atom),79.1

OCc1nc(O)cs1:

bond,radicals formed,bond dissociation enthalpy (kcal/mol)
C-H,OCc1nc(O)[c]s1 + [H] (hydrogen atom),120.7
C-O,OCc1n[c]cs1 + [OH] (hydroxyl radical),115.3
O-H,[O]Cc1nc(O)cs1 + [H] (hydrogen atom),105.5
C-C,[CH2]O + Oc1cs[c]n1,101.0
O-H,[O]c1csc(CO)n1 + [H] (hydrogen atom),83.3
C-O,[OH] (hydroxyl radical) + [CH2]c1nc(O)cs1,77.9
C-H,O[CH]c1nc(O)cs1 + [H] (hydrogen atom),77.6

OCc1nc(S)cs1:

bond,radicals formed,bond dissociation enthalpy (kcal/mol)
C-H,OCc1nc(S)[c]s1 + [H] (hydrogen atom),119.6
O-H,[O]Cc1nc(S)cs1 + [H] (hydrogen atom),105.7
C-S,OCc1n[c]cs1 + [SH] (sulfanyl radical),89.6
S-H,OCc1nc([S])cs1 + [H] (hydrogen atom),79.6
C-O,[OH] (hydroxyl radical) + [CH2]c1nc(S)cs1,79.5
C-H,O[CH]c1nc(S)cs1 + [H] (hydrogen atom),78.4

OCc1nccs1:

bond,radicals formed,bond dissociation enthalpy (kcal/mol)
C-H,OCc1nc[c]s1 + [H] (hydrogen atom),118.8
C-H,OCc1n[c]cs1 + [H] (hydrogen atom),115.0
O-H,[O]Cc1nccs1 + [H] (hydrogen atom),106.0
C-C,[CH2]O + [c]1nccs1,100.5
C-O,[OH] (hydroxyl radical) + [CH2]c1nccs1,80.9
C-H,O[CH]c1nccs1 + [H] (hydrogen atom),79.2

Oc1csc(-c2ccccc2)n1:

bond,radicals formed,bond dissociation enthalpy (kcal/mol)
C-C,Oc1cs[c]n1 + [c]1ccccc1 (phenyl radical),120.7
C-H,Oc1[c]sc(-c2ccccc2)n1 + [H] (hydrogen atom),120.5
C-O,[OH] (hydroxyl radical) + [c]1csc(-c2ccccc2)n1,115.4
C-H,Oc1csc(-c2cc[c]cc2)n1 + [H] (hydrogen atom),113.1
C-H,Oc1csc(-c2c[c]ccc2)n1 + [H] (hydrogen atom),112.8
C-H,Oc1csc(-c2[c]cccc2)n1 + [H] (hydrogen atom),112.5
O-H,[O]c1csc(-c2ccccc2)n1 + [H] (hydrogen atom),83.7

Oc1csc(C(F)(F)F)n1:

bond,radicals formed,bond dissociation enthalpy (kcal/mol)
C-H,Oc1[c]sc(C(F)(F)F)n1 + [H] (hydrogen atom),120.8
C-O,[OH] (hydroxyl radical) + FC(F)(F)c1n[c]cs1,115.3
C-F,Oc1csc([C](F)F)n1 + [F] (fluorine atom),114.0
C-C,Oc1cs[c]n1 + F[C](F)F,105.7
O-H,[O]c1csc(C(F)(F)F)n1 + [H] (hydrogen atom),86.8